Bonds broken and formed, calculated (gas phase, 298.15 K, bond dissociation enthalpies in kJ/mol, from a machine-learned potential, ±2 kJ/mol)

CCc1cccc(C(=O)CCl)c1 + C -> CCc1cccc(C(C)=O)c1 + CCl; broken C-C in CCc1cccc(C(=O)CCl)c1 332, C-H in C 438; formed C-C in CCc1cccc(C(C)=O)c1 355, C-H in CCl 415; ΔH 770 - 770 = 0 kJ/mol

CC(CC=O)c1ccc([N+](=O)[O-])cc1 + Br -> CC(Br)CC=O + O=[N+]([O-])c1ccccc1; broken C-C in CC(CC=O)c1ccc([N+](=O)[O-])cc1 426, Br-H in Br 365; formed C-Br in CC(Br)CC=O 295, C-H in O=[N+]([O-])c1ccccc1 474; ΔH 791 - 769 = 22 kJ/mol